Relaxed molecules, calculated positions (Å). Atoms in the order of the SMILES, hydrogens last

atom x y z
C1 -0.370 2.039 -3.287
C2 -0.238 0.962 -2.766
C3 -0.069 -0.320 -2.097
C4 0.342 -0.184 -0.647
N5 0.533 0.871 0.021
O6 0.494 -1.417 -0.127
C7 0.870 -1.504 1.251
S8 -0.501 -1.622 2.398
C9 -0.832 0.106 2.795
H10 -0.493 2.982 -3.761
H11 0.682 -0.922 -2.608
H12 -0.998 -0.892 -2.128
H13 0.381 1.681 -0.573
H14 1.410 -2.442 1.329
H15 1.507 -0.664 1.515
H16 0.086 0.612 3.077
H17 -1.510 0.089 3.646
H18 -1.294 0.626 1.964

Bonds of each atom but hydrogen, with their lengths:
C1: C2 1.204, H10 1.063
C2: C1 1.204, C3 1.456
C3: C2 1.456, C4 1.513, H11 1.090, H12 1.091
C4: C3 1.513, N5 1.263, O6 1.347
N5: C4 1.263, H13 1.016
O6: C4 1.347, C7 1.431
C7: O6 1.431, S8 1.791, H14 1.085, H15 1.087
S8: C7 1.791, C9 1.804
C9: S8 1.804, H16 1.085, H17 1.088, H18 1.084

Double bond: C4=N5
Triple bond: C1#C2

SMILES: C#CCC(=N)OCSC

atom x y z
C1 -1.748 1.462 1.469
C2 -0.781 0.888 1.039
C3 0.362 0.189 0.492
C4 0.835 0.644 -0.918
O5 1.275 1.645 -1.394
N6 0.527 -0.592 -1.436
C7 0.071 -1.167 -0.206
Br8 1.150 -2.659 0.439
H9 -2.594 1.977 1.852
H10 1.185 0.125 1.200
H11 0.674 -0.998 -2.345
H12 -0.954 -1.517 -0.189

Bonds of each atom but hydrogen, with their lengths:
C1: C2 1.204, H9 1.062
C2: C1 1.204, C3 1.447
C3: C2 1.447, C4 1.555, C7 1.553, H10 1.088
C4: C3 1.555, O5 1.193, N6 1.375
O5: C4 1.193
N6: C4 1.375, C7 1.432, H11 1.006
C7: C3 1.553, N6 1.432, Br8 1.951, H12 1.083
Br8: C7 1.951

Double bond: C4=O5
Triple bond: C1#C2

SMILES: C#C[C@@H]1C(=O)N[C@H]1Br

atom x y z
C1 -0.830 -0.138 -1.251
C2 -0.085 0.096 0.011
O3 -0.518 1.131 0.747
N4 0.895 -0.659 0.334
O5 1.418 -0.208 1.579
H6 -0.779 0.749 -1.879
H7 -0.401 -0.984 -1.776
H8 -1.878 -0.335 -1.031
H9 0.047 1.172 1.530
H10 2.132 -0.826 1.737

Bonds of each atom but hydrogen, with their lengths:
C1: C2 1.484, H6 1.088, H7 1.084, H8 1.089
C2: C1 1.484, O3 1.342, N4 1.279
O3: C2 1.342, H9 0.966
N4: C2 1.279, O5 1.424
O5: N4 1.424, H10 0.957

Double bond: C2=N4

SMILES: C/C(O)=N/O